## Bond dissociation enthalpy by substituent, computed (gas phase, 298.15 K, ±0.6 kcal/mol)

substituent,molecule,product,bond dissociation enthalpy (kcal/mol)
silyl,CP(C)CC(=N)[SiH3],CP(C)[CH]C(=N)[SiH3] + [H],87.0
H,CP(C)CC=N,CP(C)[CH]C=N + [H],88.0
chloro,CP(C)CC(=N)Cl,CP(C)[CH]C(=N)Cl + [H],88.5
difluoromethyl,CP(C)CC(=N)C(F)F,CP(C)[CH]C(=N)C(F)F + [H],88.8
amino,CP(C)CC(=N)N,CP(C)[CH]C(=N)N + [H],91.1

substituent,molecule,product,bond dissociation enthalpy (kcal/mol)
fluoro,CC(C)(C)CCc1cccc(F)c1,CC(C)(C)C[CH]c1cccc(F)c1 + [H],86.8
amino,CC(C)(C)CCc1cccc(N)c1,CC(C)(C)C[CH]c1cccc(N)c1 + [H],87.0
acetyl,CC(=O)c1cccc(CCC(C)(C)C)c1,CC(=O)c1cccc([CH]CC(C)(C)C)c1 + [H],87.1
trifluoromethyl,CC(C)(C)CCc1cccc(C(F)(F)F)c1,CC(C)(C)C[CH]c1cccc(C(F)(F)F)c1 + [H],87.6
nitro,CC(C)(C)CCc1cccc([N+](=O)[O-])c1,CC(C)(C)C[CH]c1cccc([N+](=O)[O-])c1 + [H],87.6

substituent,molecule,product,bond dissociation enthalpy (kcal/mol)
cyclopropyl,c1cnc2cc(C3CC3)ccc2c1,[c]1cnc2cc(C3CC3)ccc2c1 + [H],113.4
vinyl,C=Cc1ccc2cccnc2c1,C=Cc1ccc2c[c]cnc2c1 + [H],113.4
carboxy,O=C(O)c1ccc2cccnc2c1,O=C(O)c1ccc2c[c]cnc2c1 + [H],113.4
amino,Nc1ccc2cccnc2c1,Nc1ccc2c[c]cnc2c1 + [H],113.5
chloro,Clc1ccc2cccnc2c1,Clc1ccc2c[c]cnc2c1 + [H],113.6